**Bond dissociation enthalpies (computed, isolated molecules, 298.15 K, some bonds left out, ±1.9 kJ/mol)**

C=C(C)CC(=O)NO:

bond: radicals formed; bond dissociation enthalpy (kJ/mol)
C-H: [CH]=C(C)CC(=O)NO + [H] (hydrogen atom); 470
C-C: C=[C]CC(=O)NO + [CH3] (methyl radical); 419
C-C: C=[C]C + [CH2]C(=O)NO; 397
C-H: [CH2]C(=C)CC(=O)NO + [H] (hydrogen atom); 375
N-H: C=C(C)CC(=O)[N]O + [H] (hydrogen atom); 359
C-H: C=C(C)[CH]C(=O)NO + [H] (hydrogen atom); 355
O-H: C=C(C)CC(=O)N[O] + [H] (hydrogen atom); 330
C-N: C=C(C)C[C]=O + [NH]O; 328
N-O: C=C(C)CC([NH])=O + [OH] (hydroxyl radical); 298

CC#CCC(=O)NO:

C-C: [CH3] (methyl radical) + [C]#CCC(=O)NO; 530
C-C: [C]#CC + [CH2]C(=O)NO; 505
C-H: [CH2]C#CCC(=O)NO + [H] (hydrogen atom); 383
N-H: CC#CCC(=O)[N]O + [H] (hydrogen atom); 369
C-H: CC#C[CH]C(=O)NO + [H] (hydrogen atom); 358
O-H: CC#CCC(=O)N[O] + [H] (hydrogen atom); 337
C-N: CC#CC[C]=O + [NH]O; 336
N-O: CC#CCC([NH])=O + [OH] (hydroxyl radical); 303

CC(=O)CCC(=O)NO:

C-H: [CH2]C(=O)CCC(=O)NO + [H] (hydrogen atom); 403
C-H: CC(=O)C[CH]C(=O)NO + [H] (hydrogen atom); 403
C-H: CC(=O)[CH]CC(=O)NO + [H] (hydrogen atom); 388
C-C: [CH3] (methyl radical) + O=[C]CCC(=O)NO; 363
C-C: C[C]=O (acetyl radical) + [CH2]CC(=O)NO; 363
N-H: CC(=O)CCC(=O)[N]O + [H] (hydrogen atom); 362
C-C: [CH2]C(C)=O + [CH2]C(=O)NO; 348
C-N: CC(=O)CC[C]=O + [NH]O; 336
O-H: CC(=O)CCC(=O)N[O] + [H] (hydrogen atom); 332
N-O: CC(=O)CCC([NH])=O + [OH] (hydroxyl radical); 299